**Computed conformers (isolated molecules, atoms numbered as in the SMILES, hydrogens last, ±0.1 kcal/mol)**

**CC(=O)Nc1ccnc([SiH3])n1**

conformer: shape, relative energy (kcal/mol)
1: C1-C2-N4-C5 -178°; C2-N4-C5-C6 0°, 0.00
2: C1-C2-N4-C5 0°; C2-N4-C5-C6 -179°, 3.56
3: C1-C2-N4-C5 0°; C2-N4-C5-C6 -1°, 4.64
4: C1-C2-N4-C5 -1°; C2-N4-C5-C6 0°, 4.68

**CC(=O)Nc1nccc(-c2ccc(F)cc2)n1**

1: C1-C2-N4-C5 1°; C2-N4-C5-N6 178°; C8-C9-C10-C11 -20°, 0.00
2: C1-C2-N4-C5 -1°; C2-N4-C5-N6 1°; C8-C9-C10-C11 -23°, 0.11
3: C1-C2-N4-C5 -178°; C2-N4-C5-N6 -179°; C8-C9-C10-C11 6°, 2.51
4: C1-C2-N4-C5 -176°; C2-N4-C5-N6 5°; C8-C9-C10-C11 159°, 4.26

**CC(=O)Nc1nccc(-c2ccc(N)cc2)n1**

1: C1-C2-N4-C5 0°; C2-N4-C5-N6 178°; C8-C9-C10-C11 166°; C12-C13-N14-H26 -158°, 0.00
2: C1-C2-N4-C5 1°; C2-N4-C5-N6 1°; C8-C9-C10-C11 16°; C12-C13-N14-H26 -26°, 0.17
3: C1-C2-N4-C5 -180°; C2-N4-C5-N6 -174°; C8-C9-C10-C11 176°; C12-C13-N14-H26 25°, 2.93
4: C1-C2-N4-C5 -177°; C2-N4-C5-N6 1°; C8-C9-C10-C11 164°; C12-C13-N14-H26 159°, 4.60

**CC(=O)Nc1nccc(-c2ccccc2)n1**

1: C1-C2-N4-C5 1°; C2-N4-C5-N6 178°; C8-C9-C10-C11 -22°, 0.00
2: C1-C2-N4-C5 0°; C2-N4-C5-N6 2°; C8-C9-C10-C11 23°, 0.17
3: C1-C2-N4-C5 176°; C2-N4-C5-N6 -169°; C8-C9-C10-C11 -13°, 2.97
4: C1-C2-N4-C5 -178°; C2-N4-C5-N6 5°; C8-C9-C10-C11 -158°, 4.32